**Computed tautomeric equilibria (gas phase, 298.15 K, ±0.4 kcal/mol)**

| tautomer A | tautomer B | ΔH (A to B) (kcal/mol) | ΔG (A to B) (kcal/mol) | B at equilibrium (%) |
| --- | --- | --- | --- | --- |
| CC=CC(=O)CC=O | C=CC=C(O)C=CO | 11.6 | 12.7 | <1 |
| CC=CC(=O)CC=O | C=CC=C(O)CC=O | 8.6 | 9.2 | <1 |
| CC=CC(=O)CC=O | CC=CC(O)=CC=O | -5.2 | -3.8 | >99 |
| CC=CC(=O)CC=O | C=CCC(=O)C=CO | 0.4 | 1.4 | 8 |